Distorted molecules: calculated positions (bohr) and forces (hartree/bohr, ±0.00018); atoms in the order of the SMILES, hydrogens last

## Cc1ccc(C[C@@](N)(C#N)[S@](C)=O)cc1

Energy above the relaxed shape: 0.0331 hartree

atom x y z Fx Fy Fz
C1 -8.270 2.393 2.137 -0.0005 0.0000 -0.0004
C2 -5.735 1.882 0.968 0.0004 0.0001 0.0001
C3 -3.731 3.561 1.318 -0.0002 0.0003 0.0000
C4 -1.389 3.117 0.220 0.0001 -0.0002 -0.0001
C5 -0.978 0.971 -1.259 0.0004 0.0000 0.0006
C6 1.583 0.442 -2.365 0.0015 -0.0007 -0.0016
C7 3.186 -1.290 -0.643 0.0020 -0.0023 0.0047
N8 3.606 -0.393 1.896 -0.0003 -0.0004 0.0003
C9 2.168 -3.863 -0.637 0.0002 0.0006 0.0005
N10 1.407 -5.910 -0.739 -0.0001 -0.0007 -0.0001
S11 6.371 -1.398 -2.177 -0.0134 0.0134 -0.0370
C12 7.841 -3.813 -0.519 -0.0243 0.0629 0.1174
O13 7.477 1.091 -1.505 0.0035 -0.0062 0.0081
C14 -2.976 -0.707 -1.615 0.0002 -0.0003 -0.0003
C15 -5.318 -0.251 -0.516 -0.0005 -0.0002 0.0001
H16 -9.165 4.031 1.263 0.0001 -0.0002 0.0001
H17 -8.091 2.787 4.149 0.0001 0.0000 0.0002
H18 -9.530 0.784 1.905 0.0002 0.0002 0.0001
H19 -4.011 5.239 2.455 0.0000 -0.0001 -0.0001
H20 0.132 4.458 0.493 0.0000 -0.0001 0.0000
H21 2.650 2.191 -2.594 0.0001 0.0001 0.0000
H22 1.406 -0.449 -4.218 0.0002 0.0003 0.0004
H23 4.734 1.160 1.784 0.0001 0.0000 -0.0003
H24 1.941 0.128 2.688 0.0003 -0.0004 0.0000
H25 9.777 -3.752 -0.684 0.0413 -0.0046 -0.0174
H26 6.911 -5.515 -0.435 -0.0181 -0.0416 -0.0130
H27 7.589 -3.058 1.811 0.0067 -0.0200 -0.0627
H28 -2.700 -2.385 -2.752 -0.0001 0.0001 0.0001
H29 -6.845 -1.579 -0.818 0.0001 0.0001 0.0000

## C/N=C(/Cc1cccs1)c1ccc(C#N)cc1

Energy above the relaxed shape: 0.0283 hartree

atom x y z Fx Fy Fz
C1 -5.525 0.712 -3.347 0.0494 -0.0077 -0.0058
N2 -4.640 -1.443 -1.860 -0.0598 0.0019 -0.0348
C3 -2.962 -1.196 -0.289 0.0730 0.0032 0.0446
C4 -2.194 -3.470 1.312 0.0231 -0.0074 0.0039
C5 0.572 -4.305 0.730 -0.0384 0.0036 -0.0159
C6 2.670 -4.002 2.178 0.0017 -0.0288 -0.0580
C7 4.848 -4.912 0.887 0.0228 0.0033 -0.0001
C8 4.370 -5.770 -1.519 0.0175 -0.0013 0.0095
S9 1.276 -5.632 -2.270 -0.0159 0.0128 0.0223
C10 -1.253 1.100 0.143 -0.0306 0.0051 0.0138
C11 0.708 1.770 -1.478 -0.0155 -0.0553 -0.0199
C12 2.139 3.839 -1.004 0.0482 -0.0003 -0.0557
C13 1.647 5.374 1.005 0.0025 0.0181 0.0003
C14 3.146 7.583 1.300 0.0358 0.0444 0.0221
N15 4.470 9.329 1.733 -0.0295 -0.0359 -0.0126
C16 -0.346 4.856 2.576 -0.0240 -0.0267 0.0130
C17 -1.825 2.670 2.215 0.0295 0.0108 -0.0251
H18 -5.191 0.176 -5.293 -0.0042 0.0020 -0.0070
H19 -7.464 0.975 -3.066 -0.0277 0.0044 0.0058
H20 -4.409 2.434 -2.987 -0.0087 -0.0023 0.0006
H21 -2.161 -2.964 3.370 -0.0064 -0.0044 -0.0170
H22 -3.538 -5.009 0.896 0.0060 0.0070 0.0063
H23 2.667 -3.304 3.968 -0.0007 0.0201 0.0474
H24 6.756 -4.814 1.726 -0.0131 -0.0030 -0.0081
H25 5.694 -6.524 -2.886 -0.0006 0.0015 0.0048
H26 1.071 0.382 -3.068 0.0004 0.0250 0.0180
H27 3.737 4.227 -2.414 -0.0246 -0.0004 0.0281
H28 -0.767 6.003 4.166 -0.0007 0.0127 0.0088
H29 -3.389 2.261 3.399 -0.0097 -0.0024 0.0105

## CC(=O)BCC1CC1

Energy above the relaxed shape: 0.0456 hartree

atom x y z Fx Fy Fz
C1 -4.017 3.372 -4.010 -0.0577 -0.0401 0.0386
C2 -2.969 2.646 -1.312 0.0177 0.0285 -0.0597
O3 -4.310 2.440 0.487 -0.0272 -0.0082 0.0352
B4 -0.109 2.227 -0.580 -0.0404 -0.0617 -0.0203
C5 0.738 -0.637 -0.707 0.0523 0.0295 0.0566
C6 2.761 -1.242 1.620 -0.0847 -0.0329 -0.0682
C7 3.145 -4.011 2.148 0.0170 0.0129 0.0177
C8 1.590 -2.380 3.929 0.0884 0.0238 0.0151
H9 -3.216 5.091 -4.554 0.0188 0.0226 -0.0164
H10 -3.731 1.738 -5.301 0.0035 0.0170 0.0040
H11 -6.227 3.711 -3.844 0.0457 -0.0091 -0.0014
H12 1.073 3.679 0.290 0.0319 0.0440 0.0193
H13 -0.755 -1.910 -0.379 -0.0204 -0.0170 -0.0085
H14 1.697 -0.847 -2.487 0.0030 -0.0101 -0.0121
H15 4.281 -0.028 1.624 0.0302 0.0239 0.0094
H16 2.152 -5.466 1.180 -0.0041 -0.0036 -0.0133
H17 5.086 -4.470 2.725 -0.0138 -0.0040 0.0010
H18 -0.323 -2.586 4.224 -0.0364 -0.0032 0.0016
H19 2.819 -1.702 5.491 -0.0238 -0.0123 0.0014

## CP(C)BCN

Energy above the relaxed shape: 0.1021 hartree

atom x y z Fx Fy Fz
C1 -2.295 -3.958 1.655 0.0829 -0.0603 -0.0748
P2 0.325 -1.849 0.342 -0.0195 0.0196 0.0738
C3 0.256 -2.100 -3.004 -0.0755 0.1571 0.0226
B4 -0.397 1.399 1.977 0.0140 -0.0419 -0.0448
C5 0.792 3.755 0.796 -0.0818 0.0602 0.0708
N6 2.008 3.682 -1.491 0.1321 -0.0698 -0.0072
H7 -3.940 -3.617 0.674 -0.0394 0.0050 -0.0201
H8 -1.550 -6.099 1.160 -0.0244 0.0509 0.0127
H9 -2.516 -3.878 3.547 -0.0034 0.0088 0.0618
H10 0.995 -3.677 -3.270 0.0651 -0.1392 -0.0451
H11 -1.663 -1.806 -3.647 -0.0051 -0.0125 -0.0063
H12 1.204 -0.405 -3.711 0.0097 -0.0107 -0.0014
H13 -1.492 1.336 3.878 -0.0048 0.0025 0.0133
H14 -0.986 4.872 0.210 0.0069 -0.0115 0.0198
H15 1.411 4.985 2.517 0.0075 -0.0130 -0.0317
H16 3.932 2.632 -0.883 -0.0628 0.0130 -0.0302
H17 3.085 5.187 -1.678 -0.0014 0.0418 -0.0132

## N#C/C=C\c1ccc(N)cc1

Energy above the relaxed shape: 0.0097 hartree

atom x y z Fx Fy Fz
N1 -1.775 -7.098 -2.874 -0.0015 0.0015 0.0022
C2 -0.129 -5.736 -3.356 0.0216 0.0042 -0.0148
C3 2.020 -4.176 -4.126 -0.0710 0.0530 0.0898
C4 2.395 -1.832 -2.992 0.0064 -0.0309 -0.0240
C5 1.066 -0.418 -1.045 -0.0014 -0.0053 -0.0017
C6 2.008 1.974 -0.414 0.0007 0.0006 -0.0005
C7 0.876 3.466 1.410 0.0002 -0.0003 -0.0001
C8 -1.267 2.602 2.686 -0.0006 -0.0002 0.0004
N9 -2.359 4.027 4.596 0.0004 -0.0005 -0.0006
C10 -2.221 0.211 2.080 0.0002 -0.0002 -0.0002
C11 -1.083 -1.271 0.253 -0.0006 0.0006 0.0007
H12 3.162 -4.839 -5.461 0.0451 -0.0255 -0.0522
H13 4.042 -0.874 -3.744 0.0006 0.0027 0.0011
H14 3.667 2.675 -1.384 0.0000 0.0000 0.0000
H15 1.654 5.302 1.861 0.0001 0.0001 0.0000
H16 -2.026 5.894 4.511 -0.0001 0.0003 0.0001
H17 -4.177 3.625 4.974 0.0001 0.0000 0.0000
H18 -3.871 -0.491 3.062 -0.0001 0.0000 0.0001
H19 -1.885 -3.101 -0.151 0.0001 -0.0002 -0.0003

## COCCC(=O)NCC(F)(F)F

Energy above the relaxed shape: 0.0233 hartree

atom x y z Fx Fy Fz
C1 0.994 5.300 -0.459 0.0003 0.0001 0.0005
O2 -0.748 3.431 0.318 0.0002 -0.0006 0.0003
C3 -2.094 2.414 -1.762 -0.0011 0.0000 0.0001
C4 -3.786 0.291 -0.838 -0.0005 -0.0001 -0.0016
C5 -2.389 -2.102 -0.113 0.0004 0.0075 0.0019
O6 -3.055 -4.185 -0.826 -0.0005 -0.0013 -0.0005
N7 -0.360 -1.730 1.434 -0.0087 -0.0338 -0.0078
C8 1.167 -3.991 2.051 0.0899 0.1710 0.0651
C9 3.790 -3.577 0.785 -0.0167 -0.0183 -0.0020
F10 3.555 -3.665 -1.722 0.0030 0.0020 -0.0028
F11 4.951 -1.389 1.347 -0.0110 -0.0061 0.0033
F12 5.331 -5.448 1.486 0.0046 -0.0001 0.0002
H13 0.023 6.859 -1.402 -0.0002 0.0001 0.0000
H14 2.399 4.507 -1.748 0.0002 -0.0001 -0.0001
H15 1.932 6.002 1.225 -0.0001 0.0000 -0.0002
H16 -0.762 1.718 -3.185 0.0003 -0.0002 -0.0003
H17 -3.241 3.900 -2.632 0.0001 -0.0001 0.0001
H18 -5.114 -0.233 -2.316 0.0000 0.0003 0.0001
H19 -4.864 0.960 0.786 -0.0002 0.0001 0.0002
H20 0.140 0.072 1.806 0.0056 -0.0019 0.0029
H21 1.649 -3.808 4.142 -0.0107 -0.0138 -0.0241
H22 0.377 -5.537 1.555 -0.0549 -0.1047 -0.0353

## N[C@@](O)(CB(O)O)c1ccc(C(F)(F)F)cc1

Energy above the relaxed shape: 0.0161 hartree

atom x y z Fx Fy Fz
N1 -3.840 1.204 -1.911 0.0001 -0.0001 -0.0007
C2 -2.173 1.293 0.236 0.0007 0.0024 0.0002
O3 -1.879 3.822 1.239 -0.0006 -0.0020 0.0000
C4 -3.304 -0.240 2.405 -0.0001 0.0004 0.0001
B5 -5.913 0.778 3.463 -0.0031 -0.0036 0.0015
O6 -6.551 3.272 3.436 -0.1242 -0.0933 0.0578
O7 -7.570 -0.923 4.453 0.0009 0.0009 -0.0004
C8 0.399 0.259 -0.519 0.0001 -0.0006 0.0000
C9 2.581 1.109 0.689 -0.0006 -0.0003 -0.0003
C10 4.926 0.106 0.072 0.0008 0.0004 0.0004
C11 5.100 -1.771 -1.754 0.0001 -0.0005 -0.0003
C12 7.635 -2.792 -2.501 -0.0001 0.0003 -0.0002
F13 7.504 -5.206 -3.236 0.0001 0.0001 0.0001
F14 8.627 -1.491 -4.440 0.0000 -0.0001 0.0000
F15 9.306 -2.665 -0.610 -0.0001 -0.0001 0.0001
C16 2.937 -2.651 -2.958 -0.0002 0.0003 0.0001
C17 0.596 -1.641 -2.337 0.0005 0.0002 0.0003
H18 -3.118 2.153 -3.407 -0.0003 -0.0003 0.0006
H19 -5.543 1.954 -1.476 0.0001 0.0002 -0.0001
H20 -1.108 4.848 -0.046 0.0001 0.0000 -0.0002
H21 -1.940 -0.244 3.957 0.0000 0.0001 0.0001
H22 -3.500 -2.195 1.791 -0.0003 0.0001 0.0001
H23 -5.324 4.139 2.871 0.1265 0.0957 -0.0589
H24 -9.042 -0.105 5.127 0.0001 0.0000 -0.0002
H25 2.437 2.551 2.125 0.0001 0.0002 0.0003
H26 6.609 0.771 1.019 -0.0004 -0.0002 -0.0003
H27 3.079 -4.124 -4.363 0.0001 -0.0002 -0.0001
H28 -1.093 -2.329 -3.251 -0.0002 -0.0001 0.0000